**Conformers, computed (gas phase, atoms numbered as in the SMILES, hydrogens last, from a machine-learned potential, ±0.4 kJ/mol)**

**COc1ccc(-c2cc([S@@](C)=O)no2)cc1**

conformer	shape	ΔE (kJ/mol)
1	C1-O2-C3-C4 0°; C5-C6-C7-C8 -180°; C8-C9-S10-C11 -130°	0.00
2	C1-O2-C3-C4 -2°; C5-C6-C7-C8 177°; C8-C9-S10-C11 -126°	0.02
3	C1-O2-C3-C4 -180°; C5-C6-C7-C8 -177°; C8-C9-S10-C11 -133°	0.36
4	C1-O2-C3-C4 0°; C5-C6-C7-C8 -2°; C8-C9-S10-C11 -119°	0.37

**COc1ccc(-c2cc([N+](=O)[O-])no2)cc1**

conformer	shape	ΔE (kJ/mol)
1	C1-O2-C3-C4 -1°; C5-C6-C7-C8 179°; C8-C9-N10-O11 -180°	0.00
2	C1-O2-C3-C4 0°; C5-C6-C7-C8 0°; C8-C9-N10-O11 180°	0.50

**COc1ccno1**

conformer	shape	ΔE (kJ/mol)
1	C1-O2-C3-C4 0°	0.00
2	C1-O2-C3-C4 -180°	0.82

**CP(C)c1cc(-c2ccc(F)cc2)on1**

conformer	shape	ΔE (kJ/mol)
1	C1-P2-C4-C5 163°; C5-C6-C7-C8 170°	0.00
2	C1-P2-C4-C5 -75°; C5-C6-C7-C8 165°	0.00
3	C1-P2-C4-C5 51°; C5-C6-C7-C8 0°	4.64